# Calculated tautomeric equilibria (gas phase, 298.15 K, ±0.2 to 0.6 kcal/mol)

tautomer A: tautomer B, ΔH (A to B) (kcal/mol), ΔG (A to B) (kcal/mol), B at equilibrium (%)
- OC=C1CN1: O=CC1CN1, -21.1, -20.6, >99
- [O-][N+](O)=C1CN1: O=[N+]([O-])C1CN1, -32.2, -31.1, >99
- CC(O)=C1CN1Br: CC(=O)C1CN1Br, -17.6, -17.5, >99
- C=C(O)C1CN1Br: CC(=O)C1CN1Br, -11.8, -12.3, >99
- CC(O)=CC1CN1O: CC(=O)CC1CN1O, -5.9, -6.8, >99
- C=C(O)CC1CN1O: CC(=O)CC1CN1O, -10.2, -11.4, >99
- C=C(O)CC1CN1[Si](C)(C)C: CC(=O)CC1CN1[Si](C)(C)C, -9.2, -10.3, >99
- CC(O)=CC1CN1[Si](C)(C)C: CC(=O)CC1CN1[Si](C)(C)C, -5.1, -5.8, >99
- C=C(O)CN1CC1: CC(=O)CN1CC1, -9.3, -10.2, >99
- CC(O)=CN1CC1: CC(=O)CN1CC1, -5.6, -6.1, >99
- C=C(O)CN1CC1c1ccncc1: CC(=O)CN1CC1c1ccncc1, -10.2, -10.7, >99
- CC(O)=CN1CC1c1ccncc1: CC(=O)CN1CC1c1ccncc1, -6.1, -6.4, >99
- C=C(O)N1CC1C(C)(C)C: CC(=O)N1CC1C(C)(C)C, -19.0, -19.8, >99